**Bond lengths and angles (computed, gas phase, atoms numbered as in the SMILES, hydrogens last)**

CO[SiH2]Cc1ccccc1

bond: length (Å)
C1-O2: 1.420
O2-Si3: 1.633
Si3-C4: 1.874
C4-C5: 1.502
C5:C6: 1.397
C6:C7: 1.390
C7:C8: 1.391
C8:C9: 1.390
C9:C10: 1.391
C10:C5: 1.396
C1-H11: 1.087
C1-H12: 1.090
C1-H13: 1.092
Si3-H14: 1.482
Si3-H15: 1.474
C4-H16: 1.091
C4-H17: 1.093
C6-H18: 1.083
C7-H19: 1.081
C8-H20: 1.081
C9-H21: 1.081
C10-H22: 1.082

angle: value (degrees)
C1-O2-Si3: 123.1
O2-Si3-C4: 112.2
Si3-C4-C5: 110.7
C4-C5-C6: 120.7
C4-C5-C10: 120.8
C6-C5-C10: 118.4
C5-C6-C7: 120.9
C6-C7-C8: 120.2
C7-C8-C9: 119.4
C8-C9-C10: 120.2
C9-C10-C5: 120.9

COc1ccc(C[SiH2]CC#N)cc1

bond: length (Å)
C1-O2: 1.414
O2-C3: 1.360
C3:C4: 1.391
C4:C5: 1.396
C5:C6: 1.390
C6-C7: 1.505
C7-Si8: 1.871
Si8-C9: 1.894
C9-C10: 1.453
C10#N11: 1.158
C6:C12: 1.400
C12:C13: 1.383
C13:C3: 1.396
C1-H14: 1.085
C1-H15: 1.091
C1-H16: 1.091
C4-H17: 1.079
C5-H18: 1.083
C7-H19: 1.091
C7-H20: 1.092
Si8-H21: 1.476
Si8-H22: 1.476
C9-H23: 1.090
C9-H24: 1.091
C12-H25: 1.083
C13-H26: 1.081

angle: value (degrees)
C1-O2-C3: 116.8
O2-C3-C4: 124.6
O2-C3-C13: 115.8
C4-C3-C13: 119.6
C3-C4-C5: 119.6
C4-C5-C6: 121.6
C5-C6-C7: 121.2
C5-C6-C12: 117.9
C7-C6-C12: 120.9
C6-C7-Si8: 110.2
C7-Si8-C9: 108.5
Si8-C9-C10: 110.8
C9-C10-N11: 176.6
C6-C12-C13: 121.3

COc1ccc(C[SiH2]NC(C)=O)cc1

bond: length (Å)
C1-O2: 1.413
O2-C3: 1.362
C3:C4: 1.396
C4:C5: 1.384
C5:C6: 1.400
C6-C7: 1.503
C7-Si8: 1.870
Si8-N9: 1.750
N9-C10: 1.366
C10-C11: 1.505
C10=O12: 1.221
C6:C13: 1.390
C13:C14: 1.396
C14:C3: 1.390
C1-H15: 1.092
C1-H16: 1.085
C1-H17: 1.092
C4-H18: 1.081
C5-H19: 1.083
C7-H20: 1.093
C7-H21: 1.089
Si8-H22: 1.478
Si8-H23: 1.472
N9-H24: 1.006
C11-H25: 1.091
C11-H26: 1.088
C11-H27: 1.085
C13-H28: 1.083
C14-H29: 1.079

angle: value (degrees)
C1-O2-C3: 116.8
O2-C3-C4: 115.9
O2-C3-C14: 124.6
C4-C3-C14: 119.6
C3-C4-C5: 120.2
C4-C5-C6: 121.2
C5-C6-C7: 120.7
C5-C6-C13: 117.8
C7-C6-C13: 121.5
C6-C7-Si8: 110.8
C7-Si8-N9: 111.3
Si8-N9-C10: 119.2
N9-C10-C11: 117.1
N9-C10-O12: 120.0

COc1ccc([SiH2]CC#N)cc1

bond: length (Å)
C1-O2: 1.416
O2-C3: 1.355
C3:C4: 1.393
C4:C5: 1.392
C5:C6: 1.398
C6-Si7: 1.847
Si7-C8: 1.898
C8-C9: 1.453
C9#N10: 1.158
C6:C11: 1.404
C11:C12: 1.383
C12:C3: 1.397
C1-H13: 1.091
C1-H14: 1.084
C1-H15: 1.091
C4-H16: 1.079
C5-H17: 1.083
Si7-H18: 1.477
Si7-H19: 1.475
C8-H20: 1.090
C8-H21: 1.090
C11-H22: 1.083
C12-H23: 1.080

angle: value (degrees)
C1-O2-C3: 117.1
O2-C3-C4: 124.3
O2-C3-C12: 115.7
C4-C3-C12: 119.9
C3-C4-C5: 119.4
C4-C5-C6: 121.8
C5-C6-Si7: 121.3
C5-C6-C11: 117.6
Si7-C6-C11: 121.1
C6-Si7-C8: 110.5
Si7-C8-C9: 110.5
C8-C9-N10: 176.7
C6-C11-C12: 121.5
C11-C12-C3: 119.9

COc1ccc([SiH2]CC(C)=O)cc1

bond: length (Å)
C1-O2: 1.416
O2-C3: 1.356
C3:C4: 1.397
C4:C5: 1.383
C5:C6: 1.404
C6-Si7: 1.855
Si7-C8: 1.890
C8-C9: 1.504
C9-C10: 1.507
C9=O11: 1.214
C6:C12: 1.396
C12:C13: 1.394
C13:C3: 1.393
C1-H14: 1.084
C1-H15: 1.091
C1-H16: 1.091
C4-H17: 1.081
C5-H18: 1.083
Si7-H19: 1.478
Si7-H20: 1.474
C8-H21: 1.090
C8-H22: 1.090
C10-H23: 1.091
C10-H24: 1.085
C10-H25: 1.091
C12-H26: 1.083
C13-H27: 1.079

angle: value (degrees)
C1-O2-C3: 117.1
O2-C3-C4: 115.7
O2-C3-C13: 124.4
C4-C3-C13: 119.9
C3-C4-C5: 119.9
C4-C5-C6: 121.6
C5-C6-Si7: 121.7
C5-C6-C12: 117.4
Si7-C6-C12: 120.8
C6-Si7-C8: 110.0
Si7-C8-C9: 109.4
C8-C9-C10: 116.6
C8-C9-O11: 121.4
C10-C9-O11: 121.9